# Calculated bond dissociation enthalpies of C=CCOC(=O)CCl (gas phase, 298.15 K, ±0.5 kcal/mol)

{"bond": "C-H", "radicals_formed": "[CH]=CCOC(=O)CCl + [H]", "bond_dissociation_enthalpy_kcal_per_mol": 111.3}
{"bond": "C-H", "radicals_formed": "C=[C]COC(=O)CCl + [H]", "bond_dissociation_enthalpy_kcal_per_mol": 109.9}
{"bond": "C-C", "radicals_formed": "[CH]=C + [CH2]OC(=O)CCl", "bond_dissociation_enthalpy_kcal_per_mol": 99.9}
{"bond": "C-O", "radicals_formed": "C=CC[O] + O=[C]CCl", "bond_dissociation_enthalpy_kcal_per_mol": 98.5}
{"bond": "C-H", "radicals_formed": "C=CCOC(=O)[CH]Cl + [H]", "bond_dissociation_enthalpy_kcal_per_mol": 91.5}
{"bond": "C-C", "radicals_formed": "C=CCO[C]=O + [CH2]Cl", "bond_dissociation_enthalpy_kcal_per_mol": 87.5}
{"bond": "C-H", "radicals_formed": "C=C[CH]OC(=O)CCl + [H]", "bond_dissociation_enthalpy_kcal_per_mol": 83.7}
{"bond": "C-Cl", "radicals_formed": "[CH2]C(=O)OCC=C + [Cl]", "bond_dissociation_enthalpy_kcal_per_mol": 76.3}
{"bond": "C-O", "radicals_formed": "[CH2]C=C + [O]C(=O)CCl", "bond_dissociation_enthalpy_kcal_per_mol": 74.7}